Proton affinities (calculated, gas phase, 298.15 K, from a machine-learned potential, ±2 kJ/mol):

**C#CCC=C(C)CC#N**

{"ion_formed": "C#CCC=C(C)CC#[NH+]", "atom": "N", "proton_affinity_kj_per_mol": 801}

**CC(=O)CC1=CC(C(C)=O)C1**

{"ion_formed": "CC(=O)CC1=CC(C(C)=[OH+])C1", "atom": "O", "proton_affinity_kj_per_mol": 915}

**c1ccc(ON2CCCO2)cc1**

{"ion_formed": "c1ccc(O[NH+]2CCCO2)cc1", "atom": "N", "proton_affinity_kj_per_mol": 882}